**Calculated reaction energies (gas phase, 298.15 K, ±0.7 kcal/mol)**

| reaction | ΔH (kcal/mol) | ΔG (kcal/mol) |
| --- | --- | --- |
| CC1OC(O)CCC1Cl + hydrogen chloride, Cl = CC1CCCC(O)O1 + chlorine, ClCl | 31.2 | 30.7 |
| Cc1nc2ccc(C)c([N+](=O)[O-])c2[nH]1 + water, O = Cc1ccc2nc(C)[nH]c2c1 + nitric acid, O[N+](=O)[O-] | 32.2 | 29.6 |